Conformers (calculated, gas phase, atoms numbered as in the SMILES, hydrogens last, ±0.4 kJ/mol)

C[S@@](=O)C1=C[C@@H](CO)C1

| conformer | shape | ΔE (kJ/mol) |
| --- | --- | --- |
| 1 | C1-S2-C4-C5 -123°; C5-C6-C7-O8 52°; C6-C7-O8-H17 -57° | 0.0 |
| 2 | C1-S2-C4-C5 -120°; C5-C6-C7-O8 167°; C6-C7-O8-H17 67° | 3.7 |
| 3 | C1-S2-C4-C5 -122°; C5-C6-C7-O8 -71°; C6-C7-O8-H17 67° | 4.4 |
| 4 | C1-S2-C4-C5 -117°; C5-C6-C7-O8 52°; C6-C7-O8-H17 -178° | 5.0 |
| 5 | C1-S2-C4-C5 -121°; C5-C6-C7-O8 -70°; C6-C7-O8-H17 178° | 5.2 |

CC(=O)[C@@H]1C[C@@H](CO)C(=O)O1

| conformer | shape | ΔE (kJ/mol) |
| --- | --- | --- |
| 1 | C1-C2-C4-C5 139°; C5-C6-C7-O8 61°; C6-C7-O8-H21 76° | 0.0 |
| 2 | C1-C2-C4-C5 -93°; C5-C6-C7-O8 -179°; C6-C7-O8-H21 -54°; hydrogen bond O8-H···O10 2.10 Å | 4.2 |
| 3 | C1-C2-C4-C5 145°; C5-C6-C7-O8 53°; C6-C7-O8-H21 170° | 6.3 |
| 4 | C1-C2-C4-C5 145°; C5-C6-C7-O8 -179°; C6-C7-O8-H21 -47°; hydrogen bond O8-H···O10 2.16 Å | 7.1 |

CC(=O)[C@@H]1C[C@H](CO)C(=O)O1

| conformer | shape | ΔE (kJ/mol) |
| --- | --- | --- |
| 1 | C1-C2-C4-C5 91°; C5-C6-C7-O8 -61°; C6-C7-O8-H21 -77° | 0.0 |
| 2 | C1-C2-C4-C5 99°; C5-C6-C7-O8 178°; C6-C7-O8-H21 56°; hydrogen bond O8-H···O10 2.12 Å | 0.5 |
| 3 | C1-C2-C4-C5 143°; C5-C6-C7-O8 -55°; C6-C7-O8-H21 83° | 3.2 |

Clc1nccnc1/N=C/c1ccsc1

| conformer | shape | ΔE (kJ/mol) |
| --- | --- | --- |
| 1 | N6-C7-N8-C9 32°; N8-C9-C10-C11 0° | 0.0 |
| 2 | N6-C7-N8-C9 -32°; N8-C9-C10-C11 -180° | 3.7 |

Clc1nccnc1/N=C\c1ccsc1

| conformer | shape | ΔE (kJ/mol) |
| --- | --- | --- |
| 1 | N6-C7-N8-C9 92°; N8-C9-C10-C11 -3° | 0.0 |
| 2 | N6-C7-N8-C9 101°; N8-C9-C10-C11 161° | 1.4 |

CN[C@@H]1C[C@@H](P(C)C)C[C@@H](CN)Cc2nnsc21

| conformer | shape | ΔE (kJ/mol) |
| --- | --- | --- |
| 1 | C1-N2-C3-C4 -174°; C4-C5-P6-C7 -70°; C9-C10-C11-N12 176°; C10-C11-N12-H38 -85° | 0.0 |
| 2 | C1-N2-C3-C4 -168°; C4-C5-P6-C7 76°; C9-C10-C11-N12 -168°; C10-C11-N12-H38 -163° | 1.0 |
| 3 | C1-N2-C3-C4 -168°; C4-C5-P6-C7 -57°; C9-C10-C11-N12 -168°; C10-C11-N12-H38 -164° | 2.7 |
| 4 | C1-N2-C3-C4 -175°; C4-C5-P6-C7 -70°; C9-C10-C11-N12 57°; C10-C11-N12-H38 -167°; hydrogen bond N12-H···N15 2.24 Å | 4.6 |
| 5 | C1-N2-C3-C4 -175°; C4-C5-P6-C7 -70°; C9-C10-C11-N12 -59°; C10-C11-N12-H38 -163° | 4.7 |